## Computed electron affinities of radicals (gas phase, 298.15 K, ±0.5 kcal/mol)

{"radical": "[CH2]C(=O)Oc1ccc(C#N)nn1", "anion": "[CH2-]C(=O)Oc1ccc(C#N)nn1", "electron_affinity_kcal_per_mol": 68.5}